Reaction enthalpies from bond strengths, computed (gas phase, 298.15 K, bond dissociation enthalpies in kcal/mol, ±0.6 kcal/mol)

O=Cc1cccc(C(=O)Cc2ccccc2)c1 + BrBr (bromine) -> O=Cc1cccc(C(=O)CBr)c1 + Brc1ccccc1 (bromobenzene); broken C-C in O=Cc1cccc(C(=O)Cc2ccccc2)c1 97.1, Br-Br in BrBr (bromine) 46.0; formed C-Br in O=Cc1cccc(C(=O)CBr)c1 62.0, C-Br in Brc1ccccc1 (bromobenzene) 82.1; ΔH 143.1 - 144.1 = -1.0 kcal/mol

CC(=O)Oc1nc(Cl)cs1 + Cl (hydrogen chloride) -> O=C(CCl)Oc1nc(Cl)cs1 + [H][H] (hydrogen); broken C-H in CC(=O)Oc1nc(Cl)cs1 98.7, Cl-H in Cl (hydrogen chloride) 103.0; formed C-Cl in O=C(CCl)Oc1nc(Cl)cs1 75.4, H-H in [H][H] (hydrogen) 104.1; ΔH 201.7 - 179.5 = 22.2 kcal/mol